Electron affinities of radicals (computed, isolated molecules, 298.15 K, machine-learned potential, ±0.02 eV)

| radical | anion | electron affinity (eV) |
| --- | --- | --- |
| [CH2]C(=O)NCN=CCN(C)C | [CH2-]C(=O)NCN=CCN(C)C | 1.860 |
| CC(=O)[N]CN=CCN(C)C | CC(=O)[N-]CN=CCN(C)C | 2.922 |
| [CH2]C(=O)NCN=CCOC(C)=O | [CH2-]C(=O)NCN=CCOC(C)=O | 1.871 |
| CC(=O)[N]CN=CCOC(C)=O | CC(=O)[N-]CN=CCOC(C)=O | 2.958 |
| [CH2]C(=O)OCC=NCNC(C)=O | [CH2-]C(=O)OCC=NCNC(C)=O | 2.461 |
| [CH2]C(=O)NCN=CCS(C)(=O)=O | [CH2-]C(=O)NCN=CCS(C)(=O)=O | 2.259 |
| CC(=O)[N]CN=CCS(C)(=O)=O | CC(=O)[N-]CN=CCS(C)(=O)=O | 3.341 |
| CC(=O)NCN=C[CH]S(C)(=O)=O | CC(=O)NCN=C[CH-]S(C)(=O)=O | 3.091 |
| [CH2]S(=O)(=O)CC=NCNC(C)=O | [CH2-]S(=O)(=O)CC=NCNC(C)=O | 2.790 |
| [CH2]C(=O)NCN=CC[N+](=O)[O-] | [CH2-]C(=O)NCN=CC[N+](=O)[O-] | 2.114 |
| CC(=O)[N]CN=CC[N+](=O)[O-] | CC(=O)[N-]CN=CC[N+](=O)[O-] | 3.215 |
| [CH2]C(=O)NCN=CCc1ccccc1 | [CH2-]C(=O)NCN=CCc1ccccc1 | 1.876 |
| CC(=O)[N]CN=CCc1ccccc1 | CC(=O)[N-]CN=CCc1ccccc1 | 2.949 |
| [CH2]C(=O)OCC=NCBr | [CH2-]C(=O)OCC=NCBr | 2.221 |